Computed conformers (gas phase, atoms numbered as in the SMILES, hydrogens last, ±0.4 kJ/mol):

CC(=O)N/C=C\c1ncco1:

| conformer | shape | relative energy (kJ/mol) |
| --- | --- | --- |
| 1 | C1-C2-N4-C5 179°; C2-N4-C5-C6 180°; C5-C6-C7-N8 0°; hydrogen bond N4-H···N8 2.01 Å | 0.0 |
| 2 | C1-C2-N4-C5 0°; C2-N4-C5-C6 180°; C5-C6-C7-N8 0°; hydrogen bond N4-H···N8 2.04 Å | 12.2 |
| 3 | C1-C2-N4-C5 178°; C2-N4-C5-C6 180°; C5-C6-C7-N8 -180° | 17.9 |
| 4 | C1-C2-N4-C5 0°; C2-N4-C5-C6 -179°; C5-C6-C7-N8 179° | 25.5 |

CC(=O)N/C=C\n1nnc(C#N)n1:

| conformer | shape | relative energy (kJ/mol) |
| --- | --- | --- |
| 1 | C1-C2-N4-C5 178°; C2-N4-C5-C6 180°; C5-C6-N7-N8 0°; hydrogen bond N4-H···N8 2.08 Å | 0.0 |
| 2 | C1-C2-N4-C5 178°; C2-N4-C5-C6 180°; C5-C6-N7-N8 -180°; hydrogen bond N4-H···N13 2.10 Å | 0.2 |
| 3 | C1-C2-N4-C5 0°; C2-N4-C5-C6 -180°; C5-C6-N7-N8 179°; hydrogen bond N4-H···N13 2.12 Å | 14.2 |
| 4 | C1-C2-N4-C5 0°; C2-N4-C5-C6 180°; C5-C6-N7-N8 0°; hydrogen bond N4-H···N8 2.10 Å | 14.4 |

CC(=O)N/C=C/n1nnc2c1[C@@H](C(C)C)CCC2:

| conformer | shape | relative energy (kJ/mol) |
| --- | --- | --- |
| 1 | C1-C2-N4-C5 180°; C2-N4-C5-C6 -3°; C5-C6-N7-N8 11°; C11-C12-C13-C14 -54° | 0.0 |
| 2 | C1-C2-N4-C5 -178°; C2-N4-C5-C6 -4°; C5-C6-N7-N8 6°; C11-C12-C13-C14 178° | 0.0 |
| 3 | C1-C2-N4-C5 178°; C2-N4-C5-C6 175°; C5-C6-N7-N8 -149°; C11-C12-C13-C14 -178° | 3.1 |
| 4 | C1-C2-N4-C5 -176°; C2-N4-C5-C6 -179°; C5-C6-N7-N8 13°; C11-C12-C13-C14 -61° | 9.1 |
| 5 | C1-C2-N4-C5 1°; C2-N4-C5-C6 178°; C5-C6-N7-N8 5°; C11-C12-C13-C14 176° | 9.3 |

CC(=O)N/C=C\n1nnc2c1[C@@H](C(C)C)CCC2:

| conformer | shape | relative energy (kJ/mol) |
| --- | --- | --- |
| 1 | C1-C2-N4-C5 179°; C2-N4-C5-C6 179°; C5-C6-N7-N8 10°; C11-C12-C13-C14 177°; hydrogen bond N4-H···N8 2.02 Å | 0.0 |
| 2 | C1-C2-N4-C5 -179°; C2-N4-C5-C6 179°; C5-C6-N7-N8 5°; C11-C12-C13-C14 176°; hydrogen bond N4-H···N8 2.01 Å | 0.2 |
| 3 | C1-C2-N4-C5 178°; C2-N4-C5-C6 179°; C5-C6-N7-N8 4°; C11-C12-C13-C14 -62°; hydrogen bond N4-H···N8 2.01 Å | 0.2 |
| 4 | C1-C2-N4-C5 176°; C2-N4-C5-C6 179°; C5-C6-N7-N8 9°; C11-C12-C13-C14 -81°; hydrogen bond N4-H···N8 2.01 Å | 10.2 |
| 5 | C1-C2-N4-C5 -1°; C2-N4-C5-C6 178°; C5-C6-N7-N8 9°; C11-C12-C13-C14 52°; hydrogen bond N4-H···N8 2.05 Å | 16.1 |

CC(=O)NCC(=O)[C@@H]1N[C@]2(S(C)(=O)=O)CCCC[C@@H]2S1:

| conformer | shape | relative energy (kJ/mol) |
| --- | --- | --- |
| 1 | C1-C2-N4-C5 -173°; C2-N4-C5-C6 81°; N4-C5-C6-O7 173°; C5-C6-C8-N9 -172°; N9-C10-S11-C12 -56°; hydrogen bond N9-H···O7 2.11 Å | 0.0 |
| 2 | C1-C2-N4-C5 -180°; C2-N4-C5-C6 177°; N4-C5-C6-O7 5°; C5-C6-C8-N9 -167°; N9-C10-S11-C12 -60° | 1.4 |
| 3 | C1-C2-N4-C5 178°; C2-N4-C5-C6 -172°; N4-C5-C6-O7 5°; C5-C6-C8-N9 -167°; N9-C10-S11-C12 -59°; hydrogen bond N9-H···O7 2.13 Å | 3.6 |
| 4 | C1-C2-N4-C5 172°; C2-N4-C5-C6 -59°; N4-C5-C6-O7 -44°; C5-C6-C8-N9 177°; N9-C10-S11-C12 -68°; N9 on C10 equatorial; S11 on C10 axial; S20 on C19 axial; hydrogen bond N9-H···O13 2.19 Å | 6.0 |
| 5 | C1-C2-N4-C5 -167°; C2-N4-C5-C6 66°; N4-C5-C6-O7 23°; C5-C6-C8-N9 -37°; N9-C10-S11-C12 -68°; N9 on C10 equatorial; S11 on C10 axial; S20 on C19 axial; hydrogen bond N9-H···O13 2.22 Å | 6.8 |

CC(=O)NCC(=O)[C@@H]1N[C@]2(S(C)(=O)=O)CCCC[C@H]2S1:

| conformer | shape | relative energy (kJ/mol) |
| --- | --- | --- |
| 1 | C1-C2-N4-C5 176°; C2-N4-C5-C6 -173°; N4-C5-C6-O7 7°; C5-C6-C8-N9 -163°; N9-C10-S11-C12 -71°; N9 on C10 equatorial; S11 on C10 axial; S20 on C19 equatorial; hydrogen bond N9-H···O7 2.11 Å | 0.0 |
| 2 | C1-C2-N4-C5 -176°; C2-N4-C5-C6 79°; N4-C5-C6-O7 50°; C5-C6-C8-N9 67°; N9-C10-S11-C12 -66°; N9 on C10 equatorial; S11 on C10 axial; S20 on C19 equatorial; hydrogen bond N9-H···O3 1.96 Å | 3.6 |
| 3 | C1-C2-N4-C5 177°; C2-N4-C5-C6 -166°; N4-C5-C6-O7 -7°; C5-C6-C8-N9 33°; N9-C10-S11-C12 61°; N9 on C10 equatorial; S11 on C10 axial; S20 on C19 equatorial | 5.4 |
| 4 | C1-C2-N4-C5 -176°; C2-N4-C5-C6 175°; N4-C5-C6-O7 -7°; C5-C6-C8-N9 33°; N9-C10-S11-C12 -92°; N9 on C10 equatorial; S11 on C10 axial; S20 on C19 equatorial | 13.1 |